Reaction energies, computed (isolated molecules, 298.15 K, machine-learned potential, ±0.6 kcal/mol):

| reaction | heat of reaction (kcal/mol) |
| --- | --- |
| NCc1ccc(CO)o1 + ClCl (chlorine) ⇌ NCc1ccc(C(O)Cl)o1 + Cl (hydrogen chloride) | -31.7 |
| NCc1ccc(CO)o1 + ClCl (chlorine) ⇌ NCc1cc(Cl)c(CO)o1 + Cl (hydrogen chloride) | -26.8 |
| NCc1ccc(CO)o1 + O[N+](=O)[O-] (nitric acid) ⇌ NCc1oc(CO)cc1[N+](=O)[O-] + O (water) | -28.4 |
| NCc1ccc(CO)o1 + ClCl (chlorine) ⇌ NC(Cl)c1ccc(CO)o1 + Cl (hydrogen chloride) | -32.8 |